Calculated reaction enthalpies from bond strengths (gas phase, 298.15 K, bond dissociation enthalpies in kcal/mol, from a machine-learned potential, ±0.6 kcal/mol)

CS(=O)(=O)COC(=O)C(N)C(F)(F)F + hydrogen peroxide (OO) → hydroxylamine (NO) + CS(=O)(=O)COC(=O)C(O)C(F)(F)F: ΔH -20.3 kcal/mol
  broken: N-C in CS(=O)(=O)COC(=O)C(N)C(F)(F)F 86.0, O-O in hydrogen peroxide (OO) 50.1
  formed: N-O in hydroxylamine (NO) 63.6, C-O in CS(=O)(=O)COC(=O)C(O)C(F)(F)F 92.8